# Electron affinities of radicals (calculated, isolated molecules, 298.15 K, from a machine-learned potential, ±0.02 eV)

| radical | anion | electron affinity (eV) |
| --- | --- | --- |
| [O]C(CF)C(O)CCl | [O-]C(CF)C(O)CCl | 3.082 |
| [O]C(CCl)C(O)CF | [O-]C(CCl)C(O)CF | 3.105 |